**Conformers, computed (gas phase, atoms numbered as in the SMILES, hydrogens last, machine-learned potential, ±0.1 kcal/mol)**

CN([C@H]1CCCC[C@H]2CC[C@@H]2C1)[C@@]12CCN[C@H]1COC2:

conformer: shape | relative energy (kcal/mol)
1: C1-N2-C3-C4 -75°; C1-N2-C13-C14 84° | 0.00
2: C1-N2-C3-C4 -43°; C1-N2-C13-C14 -135° | 0.06
3: C1-N2-C3-C4 -73°; C1-N2-C13-C14 83° | 3.09
4: C1-N2-C3-C4 -72°; C1-N2-C13-C14 86° | 3.47
5: C1-N2-C3-C4 -60°; C1-N2-C13-C14 62° | 4.46

C1CCc2onnc2NC1:

conformer: shape; relative energy (kcal/mol)
1: differs in other angles; 0.00
2: differs in other angles; 2.13

CC(C)(C)[C@H](CCc1csnn1)c1ccccc1:

conformer: shape | relative energy (kcal/mol)
1: C1-C2-C5-C6 -57°; C2-C5-C6-C7 175°; C5-C6-C7-C8 -58°; C6-C7-C8-C9 115°; C2-C5-C13-C14 -100° | 0.00
2: C1-C2-C5-C6 -62°; C2-C5-C6-C7 170°; C5-C6-C7-C8 81°; C6-C7-C8-C9 -119°; C2-C5-C13-C14 -102° | 0.62
3: C1-C2-C5-C6 59°; C2-C5-C6-C7 172°; C5-C6-C7-C8 -179°; C6-C7-C8-C9 -106°; C2-C5-C13-C14 81° | 1.34
4: C1-C2-C5-C6 55°; C2-C5-C6-C7 145°; C5-C6-C7-C8 54°; C6-C7-C8-C9 69°; C2-C5-C13-C14 78° | 1.46
5: C1-C2-C5-C6 -65°; C2-C5-C6-C7 166°; C5-C6-C7-C8 -66°; C6-C7-C8-C9 -84°; C2-C5-C13-C14 -104° | 1.47

CC(=O)CC[C@H](Br)N(C)C:

1: C1-C2-C4-C5 176°; C2-C4-C5-C6 -65°; C4-C5-C6-Br7 -66°; C5-C6-N8-C9 52° | 0.00
2: C1-C2-C4-C5 136°; C2-C4-C5-C6 -77°; C4-C5-C6-Br7 -171°; C5-C6-N8-C9 63° | 0.41
3: C1-C2-C4-C5 -180°; C2-C4-C5-C6 -178°; C4-C5-C6-Br7 -68°; C5-C6-N8-C9 51° | 0.69
4: C1-C2-C4-C5 -178°; C2-C4-C5-C6 177°; C4-C5-C6-Br7 -177°; C5-C6-N8-C9 -172° | 1.38
5: C1-C2-C4-C5 -91°; C2-C4-C5-C6 179°; C4-C5-C6-Br7 -178°; C5-C6-N8-C9 54° | 2.07

C=C(C)[C@@H]1CC[C@@H]([Si](C)(C)C)CC1:

1: C1-C2-C4-C5 -118°; C6-C7-Si8-C9 -58°; C2 on C4 equatorial; Si8 on C7 equatorial | 0.00
2: C1-C2-C4-C5 -126°; C6-C7-Si8-C9 -67° | 6.24
3: C1-C2-C4-C5 4°; C6-C7-Si8-C9 177° | 7.32

C1C[C@H]2CSC[C@H]3OCO[C@]23C1:

1: C2 on C3 equatorial; O8 on C7 equatorial; O10 on C11 equatorial; C12 on C11 axial | 0.00
2: differs in other angles | 2.84